Computed conformers (gas phase, atoms numbered as in the SMILES, hydrogens last, machine-learned potential, ±0.004 eV)

**CC#C/C=C\[C@H]1C[C@@H]1Br**

{"conformer": "1", "shape": "C4-C5-C6-C7 -120°", "relative_energy_ev": 0.000}
{"conformer": "2", "shape": "C4-C5-C6-C7 -120°", "relative_energy_ev": 0.002}
{"conformer": "3", "shape": "C4-C5-C6-C7 -36°", "relative_energy_ev": 0.009}
{"conformer": "4", "shape": "C4-C5-C6-C7 38°", "relative_energy_ev": 0.029}
{"conformer": "5", "shape": "C4-C5-C6-C7 39°", "relative_energy_ev": 0.030}

18
CC#C/C=C\[C@H]1C[C@@H]1Br conformer 1, 0.000 eV
C -0.6908 -1.1489 3.0061
C -1.0504 -0.9233 1.6111
C -1.3165 -0.7289 0.4479
C -1.5970 -0.4967 -0.9296
C -0.6686 -0.1135 -1.8209
C 0.7568 0.1261 -1.4885
C 1.3818 1.4857 -1.7223
C 1.1047 1.0063 -0.3357
Br 2.5550 0.5240 0.8080
H 0.2329 -0.6243 3.2455
H -0.5373 -2.2102 3.1945
H -1.4748 -0.7947 3.6725
H -2.6158 -0.6508 -1.2603
H -0.9680 0.0174 -2.8539
H 1.4259 -0.7098 -1.6523
H 2.4088 1.5090 -2.0520
H 0.7502 2.2786 -2.0973
H 0.3031 1.4542 0.2273

18
CC#C/C=C\[C@H]1C[C@@H]1Br conformer 2, 0.002 eV
C -0.9751 -2.4021 -2.0431
C 0.0172 -1.7915 -1.1666
C 0.8166 -1.2671 -0.4264
C 1.7379 -0.6381 0.4596
C 1.4074 0.3682 1.2846
C 0.0528 0.9646 1.3748
C -0.1588 2.4337 1.0740
C -0.6507 1.3871 0.1294
Br -2.5258 1.0739 -0.0423
H -1.5527 -3.1497 -1.5023
H -0.4988 -2.8866 -2.8932
H -1.6657 -1.6472 -2.4156
H 2.7538 -1.0112 0.4624
H 2.1705 0.7677 1.9421
H -0.5847 0.5702 2.1567
H -0.8888 2.9617 1.6677
H 0.6934 3.0150 0.7520
H -0.1485 1.2516 -0.8138

18
CC#C/C=C\[C@H]1C[C@@H]1Br conformer 3, 0.009 eV
C 0.1868 -2.4875 2.0466
C 0.1740 -1.8877 0.7171
C 0.1601 -1.3685 -0.3754
C 0.1571 -0.8219 -1.6922
C 0.0119 0.4734 -2.0210
C -0.1790 1.6375 -1.1311
C -0.9884 1.5718 0.1547
C 0.4877 1.7273 0.2119
Br 1.2382 3.3983 0.7526
H -0.0303 -1.7406 2.8083
H 1.1613 -2.9213 2.2638
H -0.5598 -3.2763 2.1202
H 0.2901 -1.5344 -2.4958
H 0.0401 0.7062 -3.0778
H -0.2551 2.5822 -1.6493
H -1.5959 2.4339 0.3824
H -1.3874 0.6116 0.4439
H 1.0886 0.8961 0.5412

18
CC#C/C=C\[C@H]1C[C@@H]1Br conformer 4, 0.029 eV
C 0.0350 0.9271 3.3245
C 0.3434 0.0478 2.2026
C 0.5834 -0.6718 1.2611
C 0.8948 -1.5682 0.1976
C 0.3663 -1.5350 -1.0358
C -0.6032 -0.5433 -1.5519
C -0.5334 0.9180 -1.1853
C -0.1209 0.4707 -2.5472
Br -1.2130 0.8984 -4.0544
H -0.6357 1.7264 3.0145
H 0.9424 1.3775 3.7229
H -0.4465 0.3704 4.1266
H 1.6079 -2.3493 0.4296
H 0.6698 -2.3098 -1.7301
H -1.5960 -0.9250 -1.7560
H -1.4695 1.4473 -1.0970
H 0.2494 1.2371 -0.5148
H 0.9255 0.4817 -2.8070

**C[C@H]1NCC[C@]1(Cl)CO**

{"conformer": "1", "shape": "C5-C6-C8-O9 57°; C6-C8-O9-H21 60°", "relative_energy_ev": 0.000}
{"conformer": "2", "shape": "C5-C6-C8-O9 -62°; C6-C8-O9-H21 176°", "relative_energy_ev": 0.059}
{"conformer": "3", "shape": "C5-C6-C8-O9 -59°; C6-C8-O9-H21 -81°", "relative_energy_ev": 0.062}
{"conformer": "4", "shape": "C5-C6-C8-O9 58°; C6-C8-O9-H21 59°", "relative_energy_ev": 0.084}
{"conformer": "5", "shape": "C5-C6-C8-O9 -176°; C6-C8-O9-H21 -157°", "relative_energy_ev": 0.120}

**C[C@H]1NCC[C@@]1(Cl)CO**

{"conformer": "1", "shape": "C5-C6-C8-O9 53°; C6-C8-O9-H21 33°; hydrogen bond O9-H···N3 1.98 Å", "relative_energy_ev": 0.000}
{"conformer": "2", "shape": "C5-C6-C8-O9 176°; C6-C8-O9-H21 60°", "relative_energy_ev": 0.038}
{"conformer": "3", "shape": "C5-C6-C8-O9 -58°; C6-C8-O9-H21 -60°", "relative_energy_ev": 0.086}
{"conformer": "4", "shape": "C5-C6-C8-O9 58°; C6-C8-O9-H21 -171°", "relative_energy_ev": 0.106}
{"conformer": "5", "shape": "C5-C6-C8-O9 -177°; C6-C8-O9-H21 56°", "relative_energy_ev": 0.110}

**N#CCCC(=O)c1cccs1**

{"conformer": "1", "shape": "C2-C3-C4-C5 180°; C3-C4-C5-O6 0°; C4-C5-C7-C8 0°", "relative_energy_ev": 0.000}
{"conformer": "2", "shape": "C2-C3-C4-C5 179°; C3-C4-C5-O6 3°; C4-C5-C7-C8 -178°", "relative_energy_ev": 0.035}
{"conformer": "3", "shape": "C2-C3-C4-C5 71°; C3-C4-C5-O6 13°; C4-C5-C7-C8 1°", "relative_energy_ev": 0.045}
{"conformer": "4", "shape": "C2-C3-C4-C5 71°; C3-C4-C5-O6 71°; C4-C5-C7-C8 6°", "relative_energy_ev": 0.078}
{"conformer": "5", "shape": "C2-C3-C4-C5 179°; C3-C4-C5-O6 86°; C4-C5-C7-C8 -3°", "relative_energy_ev": 0.089}

18
N#CCCC(=O)c1cccs1 conformer 1, 0.000 eV
N 0.4349 -2.3895 4.0784
C 0.0063 -1.5019 3.4743
C -0.5173 -0.3960 2.6740
C -0.0266 -0.4911 1.2338
C -0.5667 0.6522 0.3993
O -1.2924 1.5012 0.8811
C -0.1739 0.6895 -1.0132
C 0.6260 -0.1847 -1.7126
C 0.7762 0.1857 -3.0690
C 0.0861 1.3323 -3.3648
S -0.7413 1.9646 -2.0155
H -0.2070 0.5464 3.1205
H -1.6048 -0.4164 2.7067
H -0.3364 -1.4360 0.7847
H 1.0637 -0.4725 1.1970
H 1.0843 -1.0560 -1.2700
H 1.3615 -0.3631 -3.7893
H 0.0276 1.8353 -4.3155

18
N#CCCC(=O)c1cccs1 conformer 2, 0.035 eV
N -4.8307 -0.0782 0.7869
C -3.7500 0.2398 1.0460
C -2.3702 0.6230 1.3401
C -1.4049 -0.0120 0.3460
C 0.0217 0.4106 0.6253
O 0.2982 1.1145 1.5765
C 1.0700 -0.0609 -0.2947
C 2.4149 0.1948 -0.1717
C 3.1768 -0.3887 -1.2083
C 2.3980 -1.0787 -2.1006
S 0.7460 -1.0206 -1.6865
H -2.1242 0.3209 2.3559
H -2.2876 1.7076 1.3059
H -1.6672 0.2662 -0.6768
H -1.4643 -1.1016 0.3918
H 2.8118 0.7805 0.6426
H 4.2481 -0.3039 -1.2978
H 2.7135 -1.6131 -2.9807

18
N#CCCC(=O)c1cccs1 conformer 3, 0.045 eV
N 1.0849 -3.0321 2.5089
C 1.0028 -1.8813 2.5786
C 0.9394 -0.4204 2.6287
C 0.8037 0.1817 1.2340
C -0.5696 -0.0802 0.6427
O -1.4819 -0.4946 1.3307
C -0.7593 0.2134 -0.7812
C 0.1439 0.6931 -1.7019
C -0.4264 0.8558 -2.9857
C -1.7477 0.4927 -3.0073
S -2.3045 -0.0406 -1.4878
H 0.0880 -0.1341 3.2426
H 1.8477 -0.0587 3.1073
H 0.9422 1.2636 1.2866
H 1.5742 -0.2065 0.5684
H 1.1728 0.9181 -1.4664
H 0.1090 1.2175 -3.8490
H -2.4193 0.5127 -3.8492

18
N#CCCC(=O)c1cccs1 conformer 4, 0.078 eV
N 2.2618 -1.0609 1.6438
C 1.2880 -0.6122 2.0764
C 0.0571 0.0005 2.5785
C -0.6417 0.8295 1.4937
C -1.2357 -0.0812 0.4336
O -2.2087 -0.7613 0.7065
C -0.6069 -0.1415 -0.8851
C 0.5571 0.4444 -1.3306
C 0.8597 0.0992 -2.6670
C -0.0834 -0.7367 -3.2058
S -1.3266 -1.1175 -2.1046
H 0.3135 0.6303 3.4286
H -0.6142 -0.7825 2.9288
H 0.0457 1.5595 1.0733
H -1.4756 1.3592 1.9509
H 1.1827 1.0740 -0.7176
H 1.7298 0.4445 -3.2019
H -0.1027 -1.1473 -4.2015

**O=C[C@H]1[C@H](F)CC[C@H]1[N+](=O)[O-]**

{"conformer": "1", "shape": "O1-C2-C3-C4 -155°; C7-C8-N9-O10 -90°", "relative_energy_ev": 0.000}
{"conformer": "2", "shape": "O1-C2-C3-C4 19°; C7-C8-N9-O10 67°", "relative_energy_ev": 0.040}
{"conformer": "3", "shape": "O1-C2-C3-C4 -12°; C7-C8-N9-O10 57°", "relative_energy_ev": 0.056}

19
O=C[C@H]1[C@H](F)CC[C@H]1[N+](=O)[O-] conformer 1, 0.000 eV
O -0.5848 2.8882 0.4262
C -0.9455 2.0038 -0.3077
C -0.8488 0.5449 0.0658
C -0.7774 -0.4518 -1.0973
F -2.0435 -1.0070 -1.2831
C 0.2224 -1.5304 -0.6743
C 0.4503 -1.3121 0.8255
C 0.2959 0.1989 1.0039
N 1.5726 0.8476 0.5429
O 2.4417 1.0113 1.3781
O 1.6759 1.1084 -0.6496
H -1.4000 2.2210 -1.2892
H -1.7743 0.3083 0.6018
H -0.5075 0.0215 -2.0386
H -0.1711 -2.5163 -0.9082
H 1.1518 -1.3955 -1.2228
H 1.4099 -1.6744 1.1869
H -0.3345 -1.7914 1.4104
H 0.1670 0.5249 2.0292

19
O=C[C@H]1[C@H](F)CC[C@H]1[N+](=O)[O-] conformer 2, 0.040 eV
O -1.6219 1.8924 1.4983
C -1.3456 0.7236 1.4367
C -1.0307 0.0082 0.1336
C -0.6422 0.9546 -1.0020
F -1.2768 0.5079 -2.1652
C 0.8510 0.7831 -1.1710
C 1.0550 -0.7117 -0.9324
C 0.0917 -1.0516 0.2151
N 0.8462 -0.9616 1.5118
O 1.2374 0.1464 1.8557
O 1.0406 -1.9972 2.1243
H -1.3700 0.0875 2.3375
H -1.9604 -0.4949 -0.1443
H -0.9706 1.9734 -0.8208
H 1.3609 1.3667 -0.4060
H 1.1818 1.1147 -2.1517
H 2.0798 -0.9921 -0.6984
H 0.7397 -1.2757 -1.8087
H -0.2660 -2.0738 0.1875

19
O=C[C@H]1[C@H](F)CC[C@H]1[N+](=O)[O-] conformer 3, 0.056 eV
O -0.5214 -1.1261 -2.1492
C 0.3126 -0.3061 -1.8493
C 0.0939 0.7147 -0.7464
C -1.3698 0.7492 -0.3219
F -1.5759 1.9588 0.3449
C -1.5470 -0.4010 0.6666
C -0.1289 -0.7827 1.1389
C 0.7565 0.3319 0.5863
N 2.1826 -0.0952 0.4313
O 2.4003 -1.0751 -0.2681
O 3.0339 0.5615 1.0068
H 1.2662 -0.2416 -2.3912
H 0.4336 1.6902 -1.0964
H -2.0571 0.7189 -1.1623
H -2.1821 -0.0631 1.4817
H -2.0297 -1.2415 0.1757
H -0.0411 -0.8641 2.2189
H 0.1821 -1.7260 0.6939
H 0.7914 1.1973 1.2399

**O=C[C@H]1[C@@H](F)CC[C@H]1[N+](=O)[O-]**

{"conformer": "1", "shape": "O1-C2-C3-C4 -89°; C7-C8-N9-O10 -28°", "relative_energy_ev": 0.000}
{"conformer": "2", "shape": "O1-C2-C3-C4 -170°; C7-C8-N9-O10 -83°", "relative_energy_ev": 0.020}
{"conformer": "3", "shape": "O1-C2-C3-C4 19°; C7-C8-N9-O10 159°", "relative_energy_ev": 0.030}

19
O=C[C@H]1[C@@H](F)CC[C@H]1[N+](=O)[O-] conformer 1, 0.000 eV
O -1.3612 1.5692 0.7309
C -0.8701 1.5934 -0.3708
C -0.1104 0.4215 -0.9589
C 1.3724 0.5450 -0.5811
F 1.8416 1.8303 -0.7849
C 1.4350 0.1362 0.8831
C 0.3381 -0.9362 1.0444
C -0.4466 -0.8972 -0.2748
N -1.9249 -1.0977 -0.1092
O -2.3024 -1.7514 0.8449
O -2.6413 -0.6416 -0.9873
H -0.9228 2.4941 -0.9996
H -0.2578 0.4012 -2.0361
H 1.9698 -0.1146 -1.2123
H 2.4241 -0.2154 1.1627
H 1.2008 1.0111 1.4869
H 0.7447 -1.9278 1.2208
H -0.3272 -0.6966 1.8674
H -0.1618 -1.7236 -0.9260

19
O=C[C@H]1[C@@H](F)CC[C@H]1[N+](=O)[O-] conformer 2, 0.020 eV
O 2.9481 0.5271 0.2665
C 1.9229 1.1163 0.0284
C 0.5944 0.6234 0.5684
C -0.6814 1.2926 0.0150
F -0.4182 2.0217 -1.1344
C -1.6583 0.1554 -0.2838
C -1.1308 -1.0406 0.5109
C 0.3880 -0.8823 0.4420
N 0.8418 -1.3975 -0.8977
O 1.0077 -2.6017 -0.9853
O 0.9607 -0.5956 -1.8120
H 1.9096 2.0447 -0.5564
H 0.6344 0.8200 1.6442
H -1.0834 2.0065 0.7325
H -1.5988 -0.0442 -1.3531
H -2.6871 0.4078 -0.0414
H -1.4228 -0.9731 1.5593
H -1.4617 -2.0045 0.1320
H 0.9350 -1.4758 1.1651

19
O=C[C@H]1[C@@H](F)CC[C@H]1[N+](=O)[O-] conformer 3, 0.030 eV
O 2.2750 -0.1419 -2.0822
C 1.5348 0.6513 -1.5601
C 0.2365 0.2290 -0.9086
C 0.1145 -1.2402 -0.5440
F 1.1193 -1.5361 0.3730
C -1.2212 -1.3137 0.1739
C -1.3795 0.0534 0.8811
C -0.2338 0.9291 0.3662
N 0.9040 1.0374 1.3718
O 1.9905 1.3590 0.9167
O 0.6601 0.8723 2.5509
H 1.7265 1.7335 -1.6057
H -0.5408 0.4374 -1.6552
H 0.2303 -1.9155 -1.3867
H -1.2330 -2.1520 0.8654
H -2.0136 -1.4683 -0.5575
H -1.3267 -0.0238 1.9618
H -2.3289 0.5205 0.6290
H -0.5141 1.9685 0.2099